Reaction energies (calculated, gas phase, 298.15 K, machine-learned potential, ±0.7 kcal/mol)

| reaction | heat of reaction (kcal/mol) | Gibbs energy of reaction (kcal/mol) |
| --- | --- | --- |
| C=CC(SC=CC(C)(C)C)C1CC1 + [H][H] ⇌ C=CC(CCC)SC=CC(C)(C)C | -36.0 | -28.4 |
| C=CC(SC=CC(C)(C)C)C1CC1 + C=CC=C ⇌ CC(C)(C)C=CSC(C1CC=CCC1)C1CC1 | -38.6 | -23.2 |
| C=CC(SC=CC(C)(C)C)C1CC1 + C=CC=C ⇌ C=CC(SC1CC=CCC1C(C)(C)C)C1CC1 | -33.0 | -16.8 |
| C=CC(SC=CC(C)(C)C)C1CC1 + O ⇌ C=CC(SCC(O)C(C)(C)C)C1CC1 | -9.0 | 3.3 |
| C=CCC=CC + C=CC=C ⇌ CC=CCC1CC=CCC1 | -40.0 | -25.3 |
| C=CCC=CC + Br ⇌ CC=CCC(C)Br | -20.0 | -9.1 |
| C=CCC=CC + C ⇌ C=CC + CC=CC | 2.0 | 0.7 |
| C=CCC=CC + ClCl ⇌ C=CCC=CCCl + Cl | -27.7 | -27.2 |
| O=C(CCl)C(=O)c1ccccc1 + O ⇌ O=C(CO)C(=O)c1ccccc1 + Cl | 2.2 | 2.9 |
| O=C(CCl)C(=O)c1ccccc1 + O ⇌ O=C(CCl)C(O)(O)c1ccccc1 | -6.6 | 4.4 |
| O=C(CCl)C(=O)c1ccccc1 + C#N ⇌ N#CC(O)(C(=O)CCl)c1ccccc1 | -10.9 | 0.4 |
| O=C(CCl)C(=O)c1ccccc1 + O[N+](=O)[O-] ⇌ O=C(CCl)C(=O)c1ccc([N+](=O)[O-])cc1 + O | -28.5 | -27.0 |
| C#CCn1nnc(F)n1 + [H][H] ⇌ C=CCn1nnc(F)n1 | -44.5 | -35.7 |
| C#CCn1nnc(F)n1 + C ⇌ C#CC + Cn1nnc(F)n1 | -2.3 | -3.6 |
| C#CCn1nnc(F)n1 + C ⇌ C#C + CCn1nnc(F)n1 | 0.4 | 0.5 |
| C#CCn1nnc(F)n1 + ClCl ⇌ C#CC(Cl)n1nnc(F)n1 + Cl | -22.5 | -21.9 |
| CCC(Br)c1ccc(C#N)cc1 + O ⇌ CCC(Br)c1ccc(C(N)=O)cc1 | -17.7 | -6.3 |
| CCC(Br)c1ccc(C#N)cc1 + Cl ⇌ CCC(Cl)c1ccc(C#N)cc1 + Br | 2.2 | 2.1 |
| CCC(Br)c1ccc(C#N)cc1 + ClCl ⇌ CCC(Cl)(Br)c1ccc(C#N)cc1 + Cl | -25.1 | -24.0 |
| CCC(Br)c1ccc(C#N)cc1 + O[N+](=O)[O-] ⇌ CCC(Br)c1ccc(C#N)cc1[N+](=O)[O-] + O | -24.5 | -22.7 |
| CCc1ccc(Cc2ccccc2)o1 + O[N+](=O)[O-] ⇌ CCc1ccc(Cc2cccc([N+](=O)[O-])c2)o1 + O | -30.7 | -28.8 |
| CCc1ccc(Cc2ccccc2)o1 + ClCl ⇌ CCc1cc(Cl)c(Cc2ccccc2)o1 + Cl | -27.4 | -26.6 |
| CCc1ccc(Cc2ccccc2)o1 + C ⇌ CC + Cc1ccc(Cc2ccccc2)o1 | 2.4 | 1.5 |
| CCc1ccc(Cc2ccccc2)o1 + ClCl ⇌ CCc1oc(Cc2ccccc2)cc1Cl + Cl | -27.4 | -26.8 |